## Bond strengths of Cc1ccc(C2C3C=CC32)cc1 (computed, gas phase, 298.15 K, ±2 kJ/mol)

bond: radicals formed, bond dissociation enthalpy (kJ/mol)
C-C: methyl radical ([CH3]) + [c]1ccc(C2C3C=CC32)cc1, 436
C-C: Cc1cc[c]cc1 + [CH]1C2C=CC12, 462
C-H: [CH2]c1ccc(C2C3C=CC32)cc1 + hydrogen atom ([H]), 378
C-H: Cc1[c]cc(C2C3C=CC32)cc1 + hydrogen atom ([H]), 471
C-H: Cc1c[c]c(C2C3C=CC32)cc1 + hydrogen atom ([H]), 468
C-H: Cc1ccc([C]2C3C=CC23)cc1 + hydrogen atom ([H]), 405
C-H: Cc1ccc(C2[C]3C=CC32)cc1 + hydrogen atom ([H]), 468
C-H: Cc1ccc(C2C3[C]=CC32)cc1 + hydrogen atom ([H]), 460